**Conformers of C#CCC/C(CF)=N\C, calculated (gas phase, atoms numbered as in the SMILES, hydrogens last, machine-learned potential, ±0.4 kJ/mol)**

| conformer | shape | ΔE (kJ/mol) |
| --- | --- | --- |
| 1 | C2-C3-C4-C5 58°; C3-C4-C5-C6 57°; C4-C5-C6-F7 38° | 0.00 |
| 2 | C2-C3-C4-C5 -179°; C3-C4-C5-C6 -100°; C4-C5-C6-F7 44° | 0.64 |
| 3 | C2-C3-C4-C5 -61°; C3-C4-C5-C6 103°; C4-C5-C6-F7 52° | 1.80 |
| 4 | C2-C3-C4-C5 -177°; C3-C4-C5-C6 -93°; C4-C5-C6-F7 40° | 1.88 |

19
C#CCC/C(CF)=N\C conformer 1, 0.00 kJ/mol
C -1.56 -1.91 1.42
C -1.64 -1.14 0.50
C -1.68 -0.18 -0.61
C -0.56 0.87 -0.50
C 0.80 0.24 -0.45
C 1.16 -0.66 -1.60
F 0.67 -0.14 -2.80
N 1.68 0.33 0.47
C 1.37 1.09 1.67
H -1.50 -2.59 2.23
H -2.65 0.32 -0.62
H -1.59 -0.72 -1.55
H -0.73 1.48 0.39
H -0.62 1.52 -1.37
H 2.24 -0.75 -1.68
H 0.71 -1.65 -1.47
H 0.51 0.67 2.19
H 2.22 1.06 2.33
H 1.16 2.14 1.44

19
C#CCC/C(CF)=N\C conformer 2, 0.64 kJ/mol
C 0.81 0.02 -3.69
C 0.76 0.28 -2.51
C 0.69 0.55 -1.08
C 0.07 -0.63 -0.31
C -0.03 -0.33 1.16
C 1.04 -0.91 2.04
F 2.29 -0.72 1.44
N -0.93 0.36 1.76
C -2.04 0.92 1.01
H 0.85 -0.20 -4.73
H 0.09 1.44 -0.91
H 1.68 0.75 -0.69
H 0.70 -1.51 -0.45
H -0.91 -0.87 -0.73
H 1.05 -0.42 3.01
H 0.90 -1.98 2.16
H -2.08 0.65 -0.05
H -2.96 0.61 1.49
H -1.99 2.00 1.09

19
C#CCC/C(CF)=N\C conformer 3, 1.80 kJ/mol
C -0.48 -3.04 -0.15
C 0.16 -2.13 0.32
C 0.91 -1.01 0.88
C 0.05 0.24 1.10
C -0.54 0.77 -0.20
C -1.99 0.47 -0.43
F -2.74 0.86 0.68
N 0.07 1.40 -1.12
C 1.48 1.68 -1.01
H -1.03 -3.85 -0.56
H 1.75 -0.78 0.22
H 1.34 -1.32 1.84
H 0.67 1.01 1.56
H -0.76 0.02 1.78
H -2.34 1.01 -1.30
H -2.14 -0.61 -0.56
H 1.90 1.58 -0.00
H 2.03 1.01 -1.68
H 1.66 2.69 -1.36

19
C#CCC/C(CF)=N\C conformer 4, 1.88 kJ/mol
C 1.42 -0.10 -3.49
C 1.29 0.09 -2.30
C 1.09 0.28 -0.87
C -0.09 -0.55 -0.35
C -0.34 -0.31 1.11
C 0.32 -1.24 2.08
F 1.62 -1.53 1.65
N -1.09 0.59 1.63
C -1.84 1.47 0.74
H 1.55 -0.25 -4.53
H 0.92 1.34 -0.67
H 1.99 -0.00 -0.33
H 0.13 -1.61 -0.51
H -0.98 -0.31 -0.93
H 0.37 -0.80 3.07
H -0.22 -2.19 2.12
H -1.28 1.78 -0.15
H -2.76 0.98 0.43
H -2.11 2.36 1.30